Computed positions (Å), relaxed molecules. Atoms in no particular order

{"atoms": ["C", "O", "C", "C", "H", "H", "C", "C", "N", "O", "C", "H", "C", "H", "H", "H", "H", "C", "O", "H", "N", "C", "O", "C", "H", "H", "C", "C"],
 "positions": [[-2.645, -0.555, 1.163], [4.74, -0.052, 1.248], [1.572, 1.219, 0.279], [-1.784, -0.042, 2.3], [-2.945, -1.585, 1.346], [-3.54, 0.049, 1.029], [2.684, 0.392, 0.305], [-1.68, -0.628, -2.387], [-1.174, 2.478, 1.934], [-1.842, -0.496, -0.019], [-0.358, -0.443, -2.52], [0.028, -0.552, -3.528], [-1.438, 1.367, 2.114], [-2.321, -0.151, 3.241], [-0.863, -0.62, 2.366], [-0.304, 1.584, -0.67], [-2.262, -0.834, -3.274], [0.566, 0.947, -0.638], [3.576, 1.58, 2.066], [3.72, -1.292, -0.51], [3.748, 0.662, 1.28], [-2.516, -0.675, -1.17], [-3.703, -0.886, -1.207], [1.822, -0.932, -1.475], [1.496, 2.051, 0.961], [1.919, -1.761, -2.164], [0.671, -0.139, -1.508], [2.832, -0.682, -0.56]]}

SMILES: N#CCCOC(=O)/C=C\c1ccc([N+](=O)[O-])cc1

---

{"atoms": ["C", "O", "H", "H", "N", "H", "O", "H", "C", "N", "S", "C", "H", "O", "H", "C", "H", "O", "H"],
 "positions": [[-1.21, -1.377, -2.076], [-0.624, 0.194, 0.564], [0.74, 2.354, -0.192], [0.987, 2.104, 2.153], [1.473, 1.776, 0.193], [-1.643, -1.437, -3.071], [2.272, -0.22, -0.372], [-2.346, -0.651, 1.364], [0.163, 0.206, 1.646], [1.768, 0.816, -0.763], [-2.518, -0.791, -0.981], [-1.638, -0.836, 0.559], [-1.15, -1.795, 0.717], [1.524, 1.118, -1.917], [-0.876, -2.366, -1.772], [1.255, 1.256, 1.524], [2.172, 0.825, 1.912], [0.027, -0.496, 2.609], [-0.374, -0.683, -2.094]]}

SMILES: CSCOC(=O)CN[N+](=O)[O-]